**Reaction enthalpies from bond strengths (computed, isolated molecules, 298.15 K, bond dissociation enthalpies in kJ/mol, machine-learned potential, ±2 kJ/mol)**

COC(=O)C=CCC(=O)O + F → O=C(O)CF + C=CC(=O)OC; broken C-C in COC(=O)C=CCC(=O)O 410.3, F-H in F 570.3; formed C-F in O=C(O)CF 435.2, C-H in C=CC(=O)OC 470.0; ΔH 980.6 - 905.2 = 75.4 kJ/mol

COC(=O)C=CN + BrBr → NC=CC(=O)OCBr + Br; broken C-H in COC(=O)C=CN 412.2, Br-Br in BrBr 192.5; formed C-Br in NC=CC(=O)OCBr 275.7, H-Br in Br 364.7; ΔH 604.7 - 640.4 = -35.7 kJ/mol